Isomers, computed (gas phase, 298.15 K)

**C7H4N2O2 (±0.5 kcal/mol)**

| isomer | enthalpy above the lowest of these (kcal/mol) |
| --- | --- |
| N#Cc1cccnc1C(=O)O | 2.0 |
| C#Cc1cccnc1ON=O | 104.3 |
| C#Cc1cc([N+](=O)[O-])ccn1 | 110.8 |
| C#Cc1ccc([N+](=O)[O-])cn1 | 110.4 |
| O=Cc1cnc2cocc2n1 | 40.9 |
| N#Cc1ccc(ON=O)cc1 | 69.1 |
| N#Cc1cncc(C(=O)O)c1 | 0.0 |
| C#Cc1cnccc1[N+](=O)[O-] | 113.7 |
| C#Cc1ccncc1[N+](=O)[O-] | 113.8 |
| N#Cc1cc(C(=O)O)ccn1 | 1.3 |
| C#Cc1cccnc1[N+](=O)[O-] | 112.8 |
| C#Cc1ccnc([N+](=O)[O-])c1 | 109.6 |

**C3H8OSSi (±0.3 kcal/mol)**

| isomer | enthalpy above the lowest of these (kcal/mol) |
| --- | --- |
| CSC(=O)C[SiH3] | 0.0 |
| CC(=O)[SiH2]CS | 8.6 |

**C14H25N3O3S (±0.3 kcal/mol)**

| isomer | enthalpy above the lowest of these (kcal/mol) |
| --- | --- |
| CC(=O)N[C@]1(CS[C@H]2C[C@H]3CCCN(CO)[C@@H]3O2)CCN1 | 3.8 |
| CC(=O)N[C@]1(CS[C@@H]2C[C@H]3CCCN(CO)[C@H]3O2)CCN1 | 0.0 |
| CC(=O)N[C@]1(CS[C@H]2C[C@H]3CCCN(CO)[C@H]3O2)CCN1 | 4.9 |
| CC(=O)N[C@]1(CS[C@H]2C[C@@H]3CCCN(CO)[C@H]3O2)CCN1 | 3.7 |

**C11H22N4O7S (±0.3 kcal/mol)**

| isomer | enthalpy above the lowest of these (kcal/mol) |
| --- | --- |
| NC[C@H]1C[C@H]2CCCO[C@H]2OC[C@H](NO)[C@@]1([N+](=O)[O-])S(N)(=O)=O | 1.9 |
| NC[C@H]1C[C@H]2CCCO[C@H]2OC[C@H](NO)[C@]1([N+](=O)[O-])S(N)(=O)=O | 3.4 |
| NC[C@H]1C[C@H]2CCCO[C@@H]2OC[C@H](NO)[C@]1([N+](=O)[O-])S(N)(=O)=O | 0.0 |
| NC[C@H]1C[C@H]2CCCO[C@H]2OC[C@@H](NO)[C@@]1([N+](=O)[O-])S(N)(=O)=O | 1.7 |

**C5H11NO (±0.17 kcal/mol)**

| isomer | enthalpy above the lowest of these (kcal/mol) |
| --- | --- |
| CC/C=N\CCO | 3.4 |
| CC/C=N/CCO | 0.0 |

**C8H16O4SSi (±0.6 kcal/mol)**

| isomer | enthalpy above the lowest of these (kcal/mol) |
| --- | --- |
| C[Si](C)(C)[C@H](O)/C=C/C(=O)S(C)(=O)=O | 29.8 |
| C[Si](C)(C)/C=C/C(=O)OCS(C)(=O)=O | 17.5 |
| C[Si](C)(C)CC(=O)C(=O)CS(C)(=O)=O | 8.8 |
| C[Si](C)(C)[C@H]1COC(=O)[C@@H]1S(C)(=O)=O | 0.0 |
| C[S@](=O)CC(=O)OC(=O)C[Si](C)(C)C | 2.5 |
| C[Si](C)(C)C(=O)/C=C\[C@H](O)S(C)(=O)=O | 29.7 |